Calculated bond lengths and angles of CN[C@H]1CS[C@@H](OCc2ccncc2)C1 (gas phase, atoms numbered as in the SMILES, hydrogens last)

bond: length (Å)
- C1-N2: 1.451
- N2-C3: 1.451
- C3-C4: 1.537
- C4-S5: 1.823
- S5-C6: 1.831
- C6-O7: 1.411
- O7-C8: 1.409
- C8-C9: 1.501
- C9:C10: 1.393
- C10:C11: 1.387
- C11:N12: 1.337
- N12:C13: 1.334
- C13:C14: 1.392
- C6-C15: 1.520
- C15-C3: 1.525
- C14:C9: 1.388
- C1-H16: 1.090
- C1-H17: 1.097
- C1-H18: 1.088
- N2-H19: 1.012
- C3-H20: 1.093
- C4-H21: 1.087
- C4-H22: 1.089
- C6-H23: 1.093
- C8-H24: 1.097
- C8-H25: 1.096
- C10-H26: 1.082
- C11-H27: 1.082
- C13-H28: 1.083
- C14-H29: 1.079
- C15-H30: 1.088
- C15-H31: 1.090

angle: value (degrees)
- C1-N2-C3: 114.5
- N2-C3-C4: 116.0
- N2-C3-C15: 110.3
- C4-C3-C15: 104.6
- C3-C4-S5: 106.9
- C4-S5-C6: 94.1
- S5-C6-O7: 113.2
- S5-C6-C15: 105.6
- O7-C6-C15: 108.3
- C6-O7-C8: 113.2
- O7-C8-C9: 109.6
- C8-C9-C10: 120.0
- C8-C9-C14: 122.3
- C10-C9-C14: 117.7